## Bond strengths, calculated (isolated molecules, 298.15 K, ±0.02 eV)

### CC(=O)N1CCN(C#N)CC1

bond: radicals formed; bond dissociation enthalpy (eV)
C-C: methyl radical, [CH3] + N#CN1CCN([C]=O)CC1; 3.763
C-N: acetyl radical, C[C]=O + N#CN1CC[N]CC1; 3.922
C-N: CC(=O)N1CC[N]CC1 + [C]#N; 4.758
C-H: [CH2]C(=O)N1CCN(C#N)CC1 + hydrogen atom, [H]; 4.305
C-H: CC(=O)N1[CH]CN(C#N)CC1 + hydrogen atom, [H]; 4.054
C-H: CC(=O)N1C[CH]N(C#N)CC1 + hydrogen atom, [H]; 4.138

### CC(=O)N1CCN(C(C)(C)C)CC1

C-C: methyl radical, [CH3] + CC(C)(C)N1CCN([C]=O)CC1; 3.727
C-N: acetyl radical, C[C]=O + CC(C)(C)N1CC[N]CC1; 3.963
C-N: CC(=O)N1CC[N]CC1 + tert-butyl radical, C[C](C)C; 3.313
C-C: C[C](C)N1CCN(C(C)=O)CC1 + methyl radical, [CH3]; 3.528
C-H: [CH2]C(=O)N1CCN(C(C)(C)C)CC1 + hydrogen atom, [H]; 4.296
C-H: CC(=O)N1[CH]CN(C(C)(C)C)CC1 + hydrogen atom, [H]; 4.078
C-H: CC(=O)N1C[CH]N(C(C)(C)C)CC1 + hydrogen atom, [H]; 4.086
C-H: [CH2]C(C)(C)N1CCN(C(C)=O)CC1 + hydrogen atom, [H]; 4.388